Computed positions (Å) and forces (kJ/mol/Å, ±0.9), one bond to hydrogen stretched or pressed. Atoms in the order of the SMILES, hydrogens last

| molecule | bond | relaxed length (Å) | length (Å) | force on H, away from its neighbour (kJ/mol/Å) | energy above the relaxed shape (kJ/mol) |
| --- | --- | --- | --- | --- | --- |
| C[Si](C)(C)CC(=O)/C=C(\O)F | C1–H12 | 1.092 | 1.004 | 357.4 | 14.3 |
| COc1cc(Cc2ccccc2)no1 | C1–H16 | 1.089 | 1.307 | -376.9 | 50.5 |
| COCC[C@@H](Cl)CCO | C3–H14 | 1.096 | 1.009 | 340.6 | 13.6 |
| COC(=O)c1cccnc1-c1ccc(C)cc1 | C7–H22 | 1.080 | 1.188 | -272.1 | 16.3 |
| CC(C)CC(=O)/C=C\CCO | C3–H18 | 1.090 | 0.959 | 612.9 | 35.1 |
| C=C[C@@H](N/C=C\C#CC)c1ccc(F)cc1 | C1–H17 | 1.081 | 1.405 | -462.5 | 101.1 |

# C[Si](C)(C)CC(=O)/C=C(\O)F

atom x y z Fx Fy Fz
C1 0.065 -0.993 2.840 246.9 -61.2 -219.7
Si2 -0.394 -0.362 1.145 6.7 -3.5 -3.1
C3 -0.634 1.487 1.186 2.0 -0.9 -0.7
C4 -1.925 -1.207 0.508 -1.0 0.2 3.5
C5 1.055 -0.781 -0.013 -2.3 0.8 -1.6
C6 0.811 -0.294 -1.394 -0.8 0.5 -3.9
O7 0.132 -0.985 -2.187 2.2 1.5 2.9
C8 1.314 0.997 -1.785 -2.7 -3.9 -1.5
C9 1.020 1.416 -3.044 -1.8 -3.3 0.7
O10 0.331 0.757 -3.913 0.8 -0.1 2.0
F11 1.438 2.579 -3.490 1.2 2.6 -0.7
H12 -0.673 -0.812 3.496 -263.5 64.4 232.7
H13 0.966 -0.506 3.213 6.6 -1.0 -5.1
H14 0.243 -2.069 2.828 5.1 -0.7 -5.4
H15 -1.458 1.749 1.850 -1.6 1.2 1.3
H16 -0.864 1.880 0.195 -0.5 0.3 0.1
H17 0.260 1.998 1.549 -0.3 -0.2 -0.3
H18 -2.161 -0.875 -0.502 -0.3 -0.2 -1.4
H19 -1.791 -2.289 0.477 -0.1 0.4 -0.3
H20 -2.781 -0.991 1.149 0.7 -0.1 -1.0
H21 1.147 -1.867 -0.034 0.1 -0.4 0.9
H22 1.966 -0.346 0.401 1.3 0.9 0.3
H23 1.903 1.611 -1.128 0.8 1.1 1.2
H24 0.094 -0.109 -3.406 0.4 1.5 -0.7

# COc1cc(Cc2ccccc2)no1

atom x y z Fx Fy Fz
C1 -3.639 1.914 -0.544 189.8 -73.1 -245.7
O2 -2.839 2.675 0.356 -14.1 -15.0 -28.6
C3 -1.801 2.006 0.835 9.6 -9.7 5.6
C4 -1.332 0.740 0.673 -1.5 3.1 -0.1
C5 -0.174 0.733 1.499 -0.3 1.2 -1.9
C6 0.781 -0.392 1.729 0.7 -2.3 4.1
C7 1.348 -0.922 0.435 -0.5 -0.5 0.2
C8 1.064 -2.215 0.004 0.5 1.1 0.6
C9 1.576 -2.691 -1.200 0.7 0.7 -0.5
C10 2.380 -1.873 -1.984 -0.1 1.0 -0.4
C11 2.668 -0.578 -1.560 1.1 -0.2 -0.7
C12 2.154 -0.107 -0.360 0.0 0.5 -0.4
N13 0.027 1.885 2.085 -2.8 0.5 0.0
O14 -1.033 2.714 1.660 0.0 0.6 -1.1
H15 -4.447 2.567 -0.853 11.7 -1.3 -14.4
H16 -2.932 1.551 -1.581 -207.0 101.6 298.2
H17 -4.041 1.034 -0.042 13.8 -7.8 -13.2
H18 -1.720 -0.052 0.062 0.0 0.2 0.3
H19 0.265 -1.197 2.257 1.0 1.9 -1.2
H20 1.576 -0.028 2.380 -1.5 -0.5 -1.4
H21 0.441 -2.855 0.615 -0.4 -0.4 0.3
H22 1.349 -3.697 -1.521 -0.2 -0.9 -0.1
H23 2.780 -2.240 -2.919 0.0 0.0 0.5
H24 3.293 0.062 -2.166 -0.3 -0.3 0.1
H25 2.373 0.903 -0.034 -0.4 -0.8 -0.2

# COCC[C@@H](Cl)CCO

atom x y z Fx Fy Fz
C1 2.171 -0.618 2.771 1.0 -0.5 -2.1
O2 1.652 -0.538 1.464 -1.5 -12.8 3.7
C3 1.444 0.801 1.069 -282.9 -150.2 -2.0
C4 0.848 0.793 -0.320 -5.1 -3.5 1.6
C5 -0.475 0.057 -0.415 0.2 2.8 -1.5
Cl6 -1.699 0.917 0.613 0.3 -1.4 -0.9
C7 -0.969 -0.068 -1.842 -2.9 -1.7 0.2
C8 -2.265 -0.851 -2.021 1.4 -0.6 2.0
O9 -3.434 -0.076 -1.844 -1.0 2.2 1.9
H10 1.484 -0.169 3.495 -0.8 0.2 0.5
H11 3.137 -0.109 2.843 0.2 -0.5 1.3
H12 2.302 -1.670 3.006 0.2 1.3 -0.1
H13 0.772 1.301 1.775 -7.4 -2.5 0.2
H14 2.320 1.302 1.065 297.3 166.3 -1.8
H15 1.547 0.297 -0.997 -0.3 0.2 1.3
H16 0.720 1.819 -0.668 -0.7 1.4 -0.9
H17 -0.386 -0.925 0.046 0.4 -0.1 0.3
H18 -1.083 0.920 -2.292 0.3 0.5 0.3
H19 -0.177 -0.587 -2.389 0.9 -0.5 -0.5
H20 -2.320 -1.226 -3.040 0.5 -0.9 -1.7
H21 -2.265 -1.719 -1.351 -0.2 0.7 -0.4
H22 -3.401 0.306 -0.963 0.2 -0.7 -1.5

# COC(=O)c1cccnc1-c1ccc(C)cc1

atom x y z Fx Fy Fz
C1 -2.292 -0.320 -2.386 0.1 0.7 -2.2
O2 -0.916 -0.224 -2.005 -1.8 -2.8 0.9
C3 -0.394 1.001 -2.116 0.1 3.9 -3.0
O4 -0.978 1.943 -2.593 0.6 -1.4 1.0
C5 1.017 1.051 -1.642 3.8 -0.8 4.4
C6 1.937 1.691 -2.467 2.9 6.2 -9.1
C7 3.277 1.677 -2.123 176.1 111.3 -143.3
C8 3.642 1.012 -0.959 11.2 1.8 -3.4
N9 2.771 0.444 -0.127 -2.7 1.2 -2.3
C10 1.468 0.478 -0.441 -1.5 1.4 -1.5
C11 0.548 -0.071 0.579 -0.7 -1.1 2.2
C12 0.894 -1.228 1.276 2.0 -0.4 -0.9
C13 0.043 -1.747 2.242 0.2 -2.4 0.5
C14 -1.162 -1.117 2.554 -2.0 1.4 0.1
C15 -2.062 -1.667 3.625 2.5 -0.4 -1.2
C16 -1.492 0.051 1.868 -3.0 0.1 2.9
C17 -0.650 0.569 0.894 3.1 -0.8 -3.3
H18 -2.897 0.338 -1.767 0.0 -0.6 0.5
H19 -2.565 -1.357 -2.226 0.4 0.9 0.1
H20 -2.417 -0.042 -3.430 0.2 -0.6 1.4
H21 1.587 2.172 -3.370 -0.1 -0.8 0.3
H22 4.099 2.199 -2.803 -188.7 -119.6 155.3
H23 4.683 0.941 -0.669 -1.1 0.3 -0.1
H24 1.831 -1.717 1.049 -1.0 0.7 0.6
H25 0.318 -2.656 2.762 0.1 1.0 -0.4
H26 -2.077 -2.755 3.601 -0.2 -0.5 0.5
H27 -3.082 -1.307 3.503 -1.1 0.7 0.2
H28 -1.717 -1.364 4.614 -0.4 0.1 -0.2
H29 -2.415 0.565 2.105 1.1 -0.7 -0.2
H30 -0.921 1.488 0.389 -0.4 0.9 0.0

# CC(C)CC(=O)/C=C\CCO

atom x y z Fx Fy Fz
C1 0.920 2.656 -2.533 -0.4 1.6 -1.4
C2 0.426 1.330 -1.967 -3.4 -1.0 10.8
C3 -0.860 0.898 -2.660 -86.1 44.7 573.7
C4 0.222 1.449 -0.465 4.6 3.0 2.2
C5 0.019 0.139 0.262 -1.1 3.4 0.2
O6 0.200 -0.933 -0.293 0.6 -3.5 -1.6
C7 -0.386 0.253 1.681 1.3 -1.0 2.9
C8 -0.132 -0.658 2.633 -2.3 3.4 -1.7
C9 0.573 -1.964 2.467 -0.7 -3.3 2.9
C10 -0.402 -3.126 2.270 0.1 0.3 2.5
O11 -1.227 -2.962 1.141 1.3 0.4 -2.1
H12 1.856 2.967 -2.066 -1.1 -1.3 -1.1
H13 1.086 2.581 -3.607 0.2 0.6 0.8
H14 0.183 3.444 -2.364 0.6 -0.5 0.1
H15 1.185 0.565 -2.142 0.0 0.2 -0.2
H16 -1.209 -0.064 -2.291 -1.2 2.6 10.4
H17 -1.647 1.638 -2.493 -0.5 -0.2 9.9
H18 -0.727 0.824 -3.607 88.5 -47.5 -604.6
H19 1.086 1.930 0.009 -1.3 -0.9 -0.1
H20 -0.630 2.100 -0.243 0.5 -0.8 -0.3
H21 -0.876 1.178 1.959 0.2 -0.9 0.1
H22 -0.479 -0.428 3.635 0.0 -0.2 -0.6
H23 1.162 -2.169 3.363 -0.3 0.4 -1.0
H24 1.251 -1.931 1.616 1.5 0.8 -1.8
H25 -1.060 -3.216 3.136 0.6 -0.1 -0.3
H26 0.179 -4.051 2.199 -0.4 0.7 -0.9
H27 -0.734 -2.444 0.491 -1.0 -0.6 1.0

# C=C[C@@H](N/C=C\C#CC)c1ccc(F)cc1

atom x y z Fx Fy Fz
C1 2.827 1.190 0.724 341.5 184.2 -94.7
C2 1.691 1.882 0.675 32.4 25.3 -11.7
C3 0.317 1.337 0.974 -1.9 -7.6 2.7
N4 -0.505 1.560 -0.205 2.2 0.9 -2.7
C5 -1.858 1.319 -0.126 -0.4 1.1 3.3
C6 -2.612 0.865 -1.147 1.1 -2.1 -3.5
C7 -2.021 0.503 -2.389 -1.9 1.0 2.8
C8 -1.462 0.196 -3.419 1.1 -0.6 -2.7
C9 -0.822 -0.168 -4.680 4.4 0.5 5.2
C10 0.333 -0.098 1.464 -1.0 -1.9 -1.7
C11 0.632 -0.361 2.800 0.6 -2.1 2.9
C12 0.688 -1.663 3.282 0.2 -0.5 -2.5
C13 0.438 -2.700 2.400 -0.7 1.6 -0.3
F14 0.485 -3.963 2.855 0.3 1.1 -0.2
C15 0.131 -2.478 1.071 0.2 1.1 1.2
C16 0.078 -1.166 0.608 1.3 -0.7 0.0
H17 4.049 1.801 0.398 -401.7 -202.4 107.5
H18 2.847 0.149 1.015 27.6 2.8 -4.2
H19 1.700 2.923 0.373 -1.8 -2.1 1.0
H20 -0.115 1.952 1.772 1.4 0.8 -0.1
H21 -0.089 1.238 -1.068 0.9 -0.1 -0.3
H22 -2.311 1.556 0.828 -0.2 0.0 0.6
H23 -3.679 0.775 -1.022 -0.4 0.4 0.3
H24 -1.163 -1.144 -5.019 -0.9 -1.6 -1.0
H25 -1.050 0.562 -5.454 -0.5 1.2 -2.2
H26 0.261 -0.210 -4.564 -3.3 0.1 -1.0
H27 0.827 0.463 3.474 0.1 -0.2 0.1
H28 0.917 -1.880 4.314 0.0 0.3 0.9
H29 -0.070 -3.316 0.420 -0.2 -0.7 -0.5
H30 -0.180 -0.985 -0.427 -0.3 0.2 0.9